**Computed vibrations (gas phase, harmonic)**

NS(=O)(=O)[C@]1(NCBr)C[C@H](Cl)C1, C5H10BrClN2O2S

Vibrational wavenumbers, cm⁻¹: 40, 50, 67, 92, 131, 166, 210, 222, 260, 287, 302, 318, 364, 395, 435, 451, 463, 518, 544, 558, 579, 624, 661, 836, 842, 868, 906, 947, 981, 1022, 1056, 1085, 1092, 1122, 1155, 1189, 1206, 1239, 1249, 1269, 1280, 1290, 1322, 1338, 1399, 1467, 1488, 1496, 1527, 1587, 3082, 3094, 3126, 3136, 3154, 3172, 3218, 3540, 3622, 3655
Zero-point energy: 435 kJ/mol
Entropy at 298.15 K (vibrations below 60 cm^-1 counted as 60): 488.8 J/(mol K)
Rotational constants (GHz): 0.587, 0.389, 0.259

NS(=O)(=O)[C@@]1(NO)COCC[C@@]1(S)Br, C5H11BrN2O4S2

Vibrational wavenumbers, cm⁻¹: 76, 82, 119, 137, 146, 170, 208, 218, 236, 256, 271, 283, 296, 303, 335, 352, 381, 394, 434, 468, 495, 502, 525, 552, 575, 605, 664, 696, 785, 838, 879, 898, 905, 954, 981, 995, 1028, 1085, 1097, 1105, 1137, 1155, 1199, 1210, 1238, 1264, 1291, 1332, 1374, 1374, 1385, 1416, 1418, 1483, 1502, 1504, 1518, 1591, 2690, 3024, 3033, 3071, 3126, 3150, 3159, 3461, 3523, 3646, 3828
Zero-point energy: 487 kJ/mol
Entropy at 298.15 K (vibrations below 60 cm^-1 counted as 60): 501.9 J/(mol K)
Rotational constants (GHz): 0.561, 0.444, 0.380

NS(=O)(=O)[C@@]1(NO)COCC[C@]1(S)Br, C5H11BrN2O4S2

Vibrational wavenumbers, cm⁻¹: 68, 88, 129, 137, 150, 171, 195, 207, 230, 261, 283, 291, 310, 350, 356, 362, 375, 387, 428, 468, 490, 494, 511, 555, 590, 619, 632, 693, 801, 836, 881, 898, 911, 944, 997, 1002, 1041, 1076, 1098, 1101, 1121, 1154, 1191, 1207, 1243, 1263, 1291, 1329, 1371, 1377, 1383, 1405, 1415, 1473, 1497, 1505, 1520, 1592, 2674, 3024, 3033, 3084, 3126, 3148, 3152, 3469, 3517, 3637, 3830
Zero-point energy: 487 kJ/mol
Entropy at 298.15 K (vibrations below 60 cm^-1 counted as 60): 500.7 J/(mol K)
Rotational constants (GHz): 0.668, 0.370, 0.357